Conformers (calculated, gas phase, atoms numbered as in the SMILES, hydrogens last, ±0.004 eV)

Nc1nc(OC[C@H]2CCCN2)c(/N=C/[C@@H]2CC[C@@H]3CCCC[C@@H]32)o1:

conformer: shape, relative energy (eV)
- 1: H25-N1-C2-N3 -154°; N3-C4-O5-C6 178°; C4-O5-C6-C7 -81°; O5-C6-C7-C8 -180°; C4-C12-N13-C14 179°; C17 on C18 axial; C15 on C23 equatorial, 0.000
- 2: H25-N1-C2-N3 19°; N3-C4-O5-C6 -48°; C4-O5-C6-C7 -61°; O5-C6-C7-C8 -171°; C4-C12-N13-C14 22°; C17 on C18 axial; C15 on C23 equatorial, 0.030
- 3: H25-N1-C2-N3 -155°; N3-C4-O5-C6 -10°; C4-O5-C6-C7 -178°; O5-C6-C7-C8 65°; C4-C12-N13-C14 179°; C17 on C18 axial; C15 on C23 equatorial, 0.096
- 4: H25-N1-C2-N3 -155°; N3-C4-O5-C6 -38°; C4-O5-C6-C7 -86°; O5-C6-C7-C8 68°; C4-C12-N13-C14 179°; C17 on C18 axial; C15 on C23 equatorial, 0.104
- 5: H25-N1-C2-N3 155°; N3-C4-O5-C6 -38°; C4-O5-C6-C7 -88°; O5-C6-C7-C8 73°; C4-C12-N13-C14 178°; C17 on C18 axial; C15 on C23 equatorial, 0.128

Cc1cccc(OCC2CC2)c1:

- 1: C5-C6-O7-C8 0°; C6-O7-C8-C9 179°; O7-C8-C9-C10 -83°, 0.000
- 2: C5-C6-O7-C8 -2°; C6-O7-C8-C9 -178°; O7-C8-C9-C10 -82°, 0.002
- 3: C5-C6-O7-C8 -178°; C6-O7-C8-C9 178°; O7-C8-C9-C10 151°, 0.005
- 4: C5-C6-O7-C8 180°; C6-O7-C8-C9 -180°; O7-C8-C9-C10 36°, 0.027
- 5: C5-C6-O7-C8 -177°; C6-O7-C8-C9 76°; O7-C8-C9-C10 147°, 0.040

CP(C)c1cnc(/N=C/c2cccnc2)nc1:

- 1: C1-P2-C4-C5 -131°; N6-C7-N8-C9 150°; N8-C9-C10-C11 1°, 0.000
- 2: C1-P2-C4-C5 -2°; N6-C7-N8-C9 -151°; N8-C9-C10-C11 -1°, 0.007
- 3: C1-P2-C4-C5 -127°; N6-C7-N8-C9 -33°; N8-C9-C10-C11 -176°, 0.033
- 4: C1-P2-C4-C5 147°; N6-C7-N8-C9 -153°; N8-C9-C10-C11 179°, 0.066

CP(C)c1cnc(/N=C\c2cccnc2)nc1:

- 1: C1-P2-C4-C5 -50°; N6-C7-N8-C9 -74°; N8-C9-C10-C11 -23°, 0.000
- 2: C1-P2-C4-C5 -126°; N6-C7-N8-C9 -75°; N8-C9-C10-C11 -21°, 0.002
- 3: C1-P2-C4-C5 131°; N6-C7-N8-C9 70°; N8-C9-C10-C11 -148°, 0.012
- 4: C1-P2-C4-C5 -54°; N6-C7-N8-C9 70°; N8-C9-C10-C11 -151°, 0.012